**Computed isomers (isolated molecules, 298.15 K)**

C9H14O4 (±2 kJ/mol)

| isomer | enthalpy above the lowest of these (kJ/mol) |
| --- | --- |
| C=C(C)[C@@H](CCC(=O)O)OC(C)=O | 3 |
| COC(=O)[C@@H]1COC(=O)[C@H]1C(C)C | 0 |
| C=C(C)CC(=O)OC(=O)CCCO | 77 |
| CC(=O)O[C@@H]1CC[C@@H](CCO)C1=O | 38 |
| C=CCC(=O)O[C@@H](C)CCC(=O)O | 15 |
| C=CC[C@@H](C)OC(=O)CC(=O)OC | 69 |
| C=C(COC)CO/C=C/CC(=O)O | 215 |
| CC(=O)OCOC(=O)/C=C/C(C)C | 41 |
| C=C(C)C[C@@H](OC(C)=O)C(=O)OC | 59 |
| COC(=O)[C@@H]1CC[C@H](CCO)C1=O | 48 |
| C=C[C@@H](CC(=O)O)OC/C=C\CO | 184 |
| CC(=O)O[C@@H](CCC(=O)O)C1CC1 | 36 |

C6H12O3S (±0.8 kJ/mol)

| isomer | enthalpy above the lowest of these (kJ/mol) |
| --- | --- |
| C[C@@H]1CO[C@H](S(C)(=O)=O)C1 | 0 |
| C[C@@H]1CO[C@@H](S(C)(=O)=O)C1 | 1 |

C20H32N2 (±4 kJ/mol)

| isomer | enthalpy above the lowest of these (kJ/mol) |
| --- | --- |
| CN(C)[C@@]12CCCCC[C@@H]1CN(CCCc1ccccc1)C2 | 110 |
| c1ccc(CCC[C@@H]2CCCN[C@H](CNC3CC3)CC2)cc1 | 174 |
| c1ccc(CCC[C@@H]2CCC[C@H](NC3CCCCC3)C2)nc1 | 0 |
| C#C[C@@H]1[C@@H]2CCCC[C@@H]2[C@H]1/N=N/[C@H]1CCCC[C@@H]1C(C)(C)C | 336 |